**Computed conformers of CNC(=O)[C@@]1(B(O)O)C[C@@H](C(=O)C(C)=O)NO1 (isolated molecules, atoms numbered as in the SMILES, hydrogens last, from a machine-learned potential, ±0.4 kJ/mol)**

conformer: shape, relative energy (kJ/mol)
- 1: C1-N2-C3-O4 3°; N2-C3-C5-B6 110°; C3-C5-B6-O7 -142°; C5-B6-O7-H22 5°; C5-B6-O8-H23 -5°; hydrogen bond O7-H···O17 2.27 Å; hydrogen bond O8-H···O4 2.11 Å, 0.00
- 2: C1-N2-C3-O4 3°; N2-C3-C5-B6 109°; C3-C5-B6-O7 -143°; C5-B6-O7-H22 5°; C5-B6-O8-H23 -5°; hydrogen bond O7-H···O17 2.26 Å; hydrogen bond O8-H···O4 2.12 Å; hydrogen bond N16-H···O12 2.17 Å, 0.02
- 3: C1-N2-C3-O4 -6°; N2-C3-C5-B6 86°; C3-C5-B6-O7 45°; C5-B6-O7-H22 178°; C5-B6-O8-H23 3°; hydrogen bond O8-H···O17 2.15 Å; hydrogen bond N16-H···O12 2.13 Å, 3.42
- 4: C1-N2-C3-O4 -2°; N2-C3-C5-B6 91°; C3-C5-B6-O7 -43°; C5-B6-O7-H22 -178°; C5-B6-O8-H23 178°; hydrogen bond N16-H···O12 2.13 Å, 28.66